Enthalpies of isomers of C5H12N2O3S, calculated (isolated molecules, 298.15 K, ±2 kJ/mol)

isomer,relative enthalpy (kJ/mol)
CCCS(=O)(=O)NCC(N)=O,0
CS(=O)(=O)CNC(=O)CCN,24